Bond strengths (computed, gas phase, 298.15 K, ±0.02 eV):

CC(C)(F)CC#N

bond: radicals formed; bond dissociation enthalpy (eV)
C-C: [CH2]C(C)(C)F + [C]#N; 5.293
C-F: C[C](C)CC#N + [F]; 5.040
C-H: [CH2]C(C)(F)CC#N + [H]; 4.507
C-H: CC(C)(F)[CH]C#N + [H]; 4.121
C-C: [CH3] + C[C](F)CC#N; 4.037
C-C: C[C](C)F + [CH2]C#N; 3.622

COC(=O)CC(=O)C=CCOC(C)=O

C-H: COC(=O)CC(=O)C=[C]COC(C)=O + [H]; 4.836
C-H: COC(=O)CC(=O)[C]=CCOC(C)=O + [H]; 4.706
C-O: C[O] + CC(=O)OCC=CC(=O)C[C]=O; 4.413
C-O: COC(=O)CC(=O)C=CC[O] + C[C]=O; 4.398
C-C: [CH]=CC(=O)CC(=O)OC + [CH2]OC(C)=O; 4.391
C-H: [CH2]OC(=O)CC(=O)C=CCOC(C)=O + [H]; 4.374
C-H: [CH2]C(=O)OCC=CC(=O)CC(=O)OC + [H]; 4.371
C-C: COC(=O)C[C]=O + [CH]=CCOC(C)=O; 4.276
C-C: COC(=O)CC(=O)C=CCO[C]=O + [CH3]; 4.178
C-H: COC(=O)[CH]C(=O)C=CCOC(C)=O + [H]; 4.063
C-O: [CH3] + CC(=O)OCC=CC(=O)CC([O])=O; 3.902
C-C: CO[C]=O + [CH2]C(=O)C=CCOC(C)=O; 3.800
C-H: COC(=O)CC(=O)C=C[CH]OC(C)=O + [H]; 3.524
C-C: [CH2]C(=O)OC + CC(=O)OCC=C[C]=O; 3.438
C-O: [CH2]C=CC(=O)CC(=O)OC + CC([O])=O; 3.115